Chain link cut from copper chloride, Cu18Cl18, computed:

Root-mean-square spreads of the atoms along three axes (Å): as cut 4.6 × 3.8 × 1.1, relaxed 3.2 × 2.5 × 1.6

Energy released: 20.4 eV, ±2%